Computed electron affinities of radicals (isolated molecules, 298.15 K, machine-learned potential, ±1.9 kJ/mol)

radical: anion | electron affinity (kJ/mol)
[CH2]C(=O)C1COOC1: [CH2-]C(=O)C1COOC1 | 221.5
CC(=O)[C]1COOC1: CC(=O)[C-]1COOC1 | 194.0